**Computed reaction enthalpies from bond strengths (gas phase, 298.15 K, bond dissociation enthalpies in kcal/mol, ±0.5 kcal/mol)**

C=CCCCC(N)=O + hydrogen bromide, Br → C=CCCC(Br)C(N)=O + hydrogen, [H][H]; broken C-H in C=CCCCC(N)=O 94.9, Br-H in hydrogen bromide, Br 87.2; formed C-Br in C=CCCC(Br)C(N)=O 65.3, H-H in hydrogen, [H][H] 104.1; ΔH 182.1 - 169.4 = 12.7 kcal/mol

CCOC=C[Si](C)(C)C + hydrogen chloride, Cl → C[Si](C)(C)C=COCCl + methane, C; broken C-C in CCOC=C[Si](C)(C)C 89.5, Cl-H in hydrogen chloride, Cl 103.0; formed C-Cl in C[Si](C)(C)C=COCCl 82.9, C-H in methane, C 104.7; ΔH 192.5 - 187.6 = 4.9 kcal/mol